Calculated enthalpies of homolysis (gas phase, 298.15 K, some bonds left out, machine-learned potential, ±0.6 kcal/mol)

COC(Cc1ccc(Cl)cc1)=NCc1ccco1

bond,radicals formed,enthalpy of homolysis (kcal/mol)
C-H,COC(Cc1ccc(Cl)cc1)=NCc1[c]cco1 + [H],120.4
C-H,COC(Cc1ccc(Cl)cc1)=NCc1c[c]co1 + [H],119.9
C-H,COC(Cc1ccc(Cl)cc1)=NCc1cc[c]o1 + [H],119.8
C-H,COC(Cc1c[c]c(Cl)cc1)=NCc1ccco1 + [H],114.5
C-H,COC(Cc1[c]cc(Cl)cc1)=NCc1ccco1 + [H],112.9
C-C,[CH2]N=C(Cc1ccc(Cl)cc1)OC + [c]1ccco1,102.0
C-H,[CH2]OC(Cc1ccc(Cl)cc1)=NCc1ccco1 + [H],99.2
C-C,[CH2]C(=NCc1ccco1)OC + Clc1cc[c]cc1,98.3
C-O,C[O] + Clc1ccc(C[C]=NCc2ccco2)cc1,98.1
C-Cl,COC(Cc1cc[c]cc1)=NCc1ccco1 + [Cl],97.6
C-H,COC([CH]c1ccc(Cl)cc1)=NCc1ccco1 + [H],86.6
C-C,CO[C]=NCc1ccco1 + [CH2]c1ccc(Cl)cc1,83.5
C-H,COC(Cc1ccc(Cl)cc1)=N[CH]c1ccco1 + [H],78.5
C-O,[CH3] + [O]C(Cc1ccc(Cl)cc1)=NCc1ccco1,71.7
C-N,COC(=[N])Cc1ccc(Cl)cc1 + [CH2]c1ccco1,65.6

COC(Cc1ccc(F)cc1)=NCCC(C)=O

bond,radicals formed,enthalpy of homolysis (kcal/mol)
C-F,COC(Cc1cc[c]cc1)=NCCC(C)=O + [F],126.6
C-H,COC(Cc1c[c]c(F)cc1)=NCCC(C)=O + [H],114.9
C-H,COC(Cc1[c]cc(F)cc1)=NCCC(C)=O + [H],113.3
C-H,[CH2]OC(Cc1ccc(F)cc1)=NCCC(C)=O + [H],98.8
C-C,[CH2]C(=NCCC(C)=O)OC + Fc1cc[c]cc1,98.3
C-O,C[O] + CC(=O)CCN=[C]Cc1ccc(F)cc1,97.4
C-H,[CH2]C(=O)CCN=C(Cc1ccc(F)cc1)OC + [H],96.4
C-H,COC(Cc1ccc(F)cc1)=NC[CH]C(C)=O + [H],92.4
C-H,COC(Cc1ccc(F)cc1)=N[CH]CC(C)=O + [H],88.7
C-H,COC([CH]c1ccc(F)cc1)=NCCC(C)=O + [H],86.7
C-C,[CH2]CN=C(Cc1ccc(F)cc1)OC + C[C]=O,86.3
C-C,COC(Cc1ccc(F)cc1)=NCC[C]=O + [CH3],85.4
C-C,CO[C]=NCCC(C)=O + [CH2]c1ccc(F)cc1,83.8
C-N,COC(=[N])Cc1ccc(F)cc1 + [CH2]CC(C)=O,82.3
C-C,[CH2]N=C(Cc1ccc(F)cc1)OC + [CH2]C(C)=O,75.8
C-O,[CH3] + CC(=O)CCN=C([O])Cc1ccc(F)cc1,74.0

COC(Cc1ccc(N)cc1)=NCC(C)=O

bond,radicals formed,enthalpy of homolysis (kcal/mol)
C-H,COC(Cc1c[c]c(N)cc1)=NCC(C)=O + [H],113.1
C-H,COC(Cc1[c]cc(N)cc1)=NCC(C)=O + [H],113.0
C-N,COC(Cc1cc[c]cc1)=NCC(C)=O + [NH2],104.6
C-C,[CH2]C(=NCC(C)=O)OC + Nc1cc[c]cc1,98.7
C-O,C[O] + CC(=O)CN=[C]Cc1ccc(N)cc1,98.6
C-H,[CH2]C(=O)CN=C(Cc1ccc(N)cc1)OC + [H],96.5
N-H,COC(Cc1ccc([NH])cc1)=NCC(C)=O + [H],91.3
C-C,COC(Cc1ccc(N)cc1)=NC[C]=O + [CH3],85.9
C-H,COC([CH]c1ccc(N)cc1)=NCC(C)=O + [H],84.8
C-C,CO[C]=NCC(C)=O + [CH2]c1ccc(N)cc1,83.6
C-H,COC(Cc1ccc(N)cc1)=N[CH]C(C)=O + [H],81.9
C-N,COC(=[N])Cc1ccc(N)cc1 + [CH2]C(C)=O,75.9
C-C,[CH2]N=C(Cc1ccc(N)cc1)OC + C[C]=O,74.4
C-O,[CH3] + CC(=O)CN=C([O])Cc1ccc(N)cc1,73.3

COC(Cc1ccc(N)cc1)=NCC1CCC1

bond,radicals formed,enthalpy of homolysis (kcal/mol)
C-H,COC(Cc1c[c]c(N)cc1)=NCC1CCC1 + [H],113.0
C-H,COC(Cc1[c]cc(N)cc1)=NCC1CCC1 + [H],113.0
C-N,COC(Cc1cc[c]cc1)=NCC1CCC1 + [NH2],104.2
C-H,COC(Cc1ccc(N)cc1)=NCC1[CH]CC1 + [H],99.9
C-H,COC(Cc1ccc(N)cc1)=NCC1C[CH]C1 + [H],99.7
C-H,[CH2]OC(Cc1ccc(N)cc1)=NCC1CCC1 + [H],99.2
C-H,COC(Cc1ccc(N)cc1)=NC[C]1CCC1 + [H],98.5
C-C,[CH2]C(=NCC1CCC1)OC + Nc1cc[c]cc1,97.8
C-O,C[O] + Nc1ccc(C[C]=NCC2CCC2)cc1,96.8
N-H,COC(Cc1ccc([NH])cc1)=NCC1CCC1 + [H],90.3
C-H,COC(Cc1ccc(N)cc1)=N[CH]C1CCC1 + [H],88.1
C-H,COC([CH]c1ccc(N)cc1)=NCC1CCC1 + [H],86.8
C-C,CO[C]=NCC1CCC1 + [CH2]c1ccc(N)cc1,81.9
C-C,[CH2]N=C(Cc1ccc(N)cc1)OC + [CH]1CCC1,81.5
C-N,COC(=[N])Cc1ccc(N)cc1 + [CH2]C1CCC1,80.7
C-O,[CH3] + Nc1ccc(CC([O])=NCC2CCC2)cc1,72.8

COC(Cc1ccc(N)cc1)=NCNC(C)=O

bond,radicals formed,enthalpy of homolysis (kcal/mol)
C-H,COC(Cc1c[c]c(N)cc1)=NCNC(C)=O + [H],113.1
C-H,COC(Cc1[c]cc(N)cc1)=NCNC(C)=O + [H],112.9
N-H,COC(Cc1ccc(N)cc1)=NC[N]C(C)=O + [H],108.4
C-N,COC(Cc1cc[c]cc1)=NCNC(C)=O + [NH2],103.9
C-O,C[O] + CC(=O)NCN=[C]Cc1ccc(N)cc1,99.4
C-H,[CH2]OC(Cc1ccc(N)cc1)=NCNC(C)=O + [H],98.9
C-H,[CH2]C(=O)NCN=C(Cc1ccc(N)cc1)OC + [H],98.5
C-C,[CH2]C(=NCNC(C)=O)OC + Nc1cc[c]cc1,98.1
C-N,COC(Cc1ccc(N)cc1)=NC[NH] + C[C]=O,97.3
N-H,COC(Cc1ccc([NH])cc1)=NCNC(C)=O + [H],90.0
C-C,COC(Cc1ccc(N)cc1)=NCN[C]=O + [CH3],88.8
C-N,[CH2]N=C(Cc1ccc(N)cc1)OC + CC([NH])=O,88.2
C-H,COC([CH]c1ccc(N)cc1)=NCNC(C)=O + [H],84.1
C-C,CO[C]=NCNC(C)=O + [CH2]c1ccc(N)cc1,83.6
C-H,COC(Cc1ccc(N)cc1)=N[CH]NC(C)=O + [H],83.2
C-N,COC(=[N])Cc1ccc(N)cc1 + [CH2]NC(C)=O,76.9
C-O,[CH3] + CC(=O)NCN=C([O])Cc1ccc(N)cc1,74.2

COC(Cc1ccc([N+](=O)[O-])cc1)=NCP(C)C

bond,radicals formed,enthalpy of homolysis (kcal/mol)
C-H,COC(Cc1c[c]c([N+](=O)[O-])cc1)=NCP(C)C + [H],115.4
C-H,COC(Cc1[c]cc([N+](=O)[O-])cc1)=NCP(C)C + [H],114.0
C-H,[CH2]OC(Cc1ccc([N+](=O)[O-])cc1)=NCP(C)C + [H],100.2
C-C,[CH2]C(=NCP(C)C)OC + O=[N+]([O-])c1cc[c]cc1,98.1
C-H,[CH2]P(C)CN=C(Cc1ccc([N+](=O)[O-])cc1)OC + [H],98.1
C-O,C[O] + CP(C)CN=[C]Cc1ccc([N+](=O)[O-])cc1,96.5
C-H,COC(Cc1ccc([N+](=O)[O-])cc1)=N[CH]P(C)C + [H],87.7
C-H,COC([CH]c1ccc([N+](=O)[O-])cc1)=NCP(C)C + [H],85.8
C-C,CO[C]=NCP(C)C + [CH2]c1ccc([N+](=O)[O-])cc1,82.3
C-N,COC(=[N])Cc1ccc([N+](=O)[O-])cc1 + [CH2]P(C)C,76.7
C-P,COC(Cc1ccc([N+](=O)[O-])cc1)=NC[P]C + [CH3],75.9
C-O,[CH3] + CP(C)CN=C([O])Cc1ccc([N+](=O)[O-])cc1,71.9
C-P,[CH2]N=C(Cc1ccc([N+](=O)[O-])cc1)OC + C[P]C,63.8